Reaction enthalpies from bond strengths (calculated, isolated molecules, 298.15 K, bond dissociation enthalpies in kJ/mol, from a machine-learned potential, ±1.8 kJ/mol)

ClC1CS1 + C (methane) -> CC1(Cl)CS1 + [H][H] (hydrogen); broken C-H in ClC1CS1 416, C-H in C (methane) 438; formed C-C in CC1(Cl)CS1 385, H-H in [H][H] (hydrogen) 435; ΔH 854 - 820 = 34 kJ/mol

NCCNC(=O)OCO + [H][H] (hydrogen) -> N (ammonia) + CCNC(=O)OCO; broken N-C in NCCNC(=O)OCO 368, H-H in [H][H] (hydrogen) 435; formed N-H in N (ammonia) 449, C-H in CCNC(=O)OCO 428; ΔH 803 - 877 = -74 kJ/mol